# Tautomeric equilibria, computed (isolated molecules, 298.15 K, ±0.3 kcal/mol)

| tautomer A | tautomer B | ΔH (A to B) (kcal/mol) | ΔG (A to B) (kcal/mol) | B at equilibrium (%) |
| --- | --- | --- | --- | --- |
| C=CC=CCC=S | C=CC=CC=CS | -6.7 | -6.6 | >99 |
| CC=CC=CC=S | C=CC=CC=CS | 2.7 | 2.6 | 1 |